Electron affinities of radicals, calculated (gas phase, 298.15 K, ±0.02 eV)

radical,anion,electron affinity (eV)
[NH]CC(N)C(=O)OCO,[NH-]CC(N)C(=O)OCO,1.440
NC[C](N)C(=O)OCO,NC[C-](N)C(=O)OCO,1.412
[NH]C(CN)C(=O)OCO,[NH-]C(CN)C(=O)OCO,1.618